# Reaction enthalpies from bond strengths, computed (gas phase, 298.15 K, bond dissociation enthalpies in kcal/mol, from a machine-learned potential, ±0.7 kcal/mol)

Cc1ccc(C2CCC(Cl)C2=O)cc1 + CCl → Cc1ccc(C2CCC(C)C2=O)cc1 + ClCl; broken C-Cl in Cc1ccc(C2CCC(Cl)C2=O)cc1 74.3, C-Cl in CCl 83.6; formed C-C in Cc1ccc(C2CCC(C)C2=O)cc1 81.5, Cl-Cl in ClCl 57.8; ΔH 157.9 - 139.3 = 18.6 kcal/mol

Cc1ccc(C2CCC(OC(F)(F)F)C2=O)cc1 + ClCl → Cl + Cc1ccc(C2CCC(OC(F)(F)F)C2=O)c(Cl)c1; broken H-C in Cc1ccc(C2CCC(OC(F)(F)F)C2=O)cc1 111.4, Cl-Cl in ClCl 57.8; formed H-Cl in Cl 103.0, C-Cl in Cc1ccc(C2CCC(OC(F)(F)F)C2=O)c(Cl)c1 96.8; ΔH 169.2 - 199.8 = -30.6 kcal/mol